**Reaction enthalpies from bond strengths, computed (gas phase, 298.15 K, bond dissociation enthalpies in kcal/mol, from a machine-learned potential, ±0.5 kcal/mol)**

C=C(COC=CCO)c1ccc(C#N)cc1 + methane (C) -> C=C(C)c1ccc(C#N)cc1 + COC=CCO: ΔH 3.7 kcal/mol
  broken: C-C in C=C(COC=CCO)c1ccc(C#N)cc1 90.1, C-H in methane (C) 104.7
  formed: C-C in C=C(C)c1ccc(C#N)cc1 92.5, C-H in COC=CCO 98.6

CCCCc1cccc(Br)c1 + hydrogen fluoride (F) -> Fc1cccc(Br)c1 + butane (CCCC): ΔH 12.3 kcal/mol
  broken: C-C in CCCCc1cccc(Br)c1 103.2, F-H in hydrogen fluoride (F) 136.3
  formed: C-F in Fc1cccc(Br)c1 125.9, C-H in butane (CCCC) 101.3

C=CCC(=O)C=C + hydrogen fluoride (F) -> C=CF + C=CC(C)=O: ΔH 9.9 kcal/mol
  broken: C-C in C=CCC(=O)C=C 94.5, F-H in hydrogen fluoride (F) 136.3
  formed: C-F in C=CF 124.1, C-H in C=CC(C)=O 96.8